Molecules relaxed and distorted, computed positions (nm). Atoms in the order of the SMILES, hydrogens last

# CB(C)CC1CCC1

Relaxed:
C1: at (-0.0916, -0.2078, 0.0431)
B2: at (-0.0269, -0.1454, -0.0856)
C3: at (-0.0476, -0.2156, -0.2245)
C4: at (0.0569, -0.0125, -0.0783)
C5: at (0.0632, 0.0632, 0.0527)
C6: at (-0.0638, 0.1350, 0.1043)
C7: at (0.0268, 0.2487, 0.1561)
C8: at (0.1353, 0.2000, 0.0579)
H9: at (-0.0220, -0.2095, 0.1272)
H10: at (-0.1733, -0.1421, 0.0751)
H11: at (-0.1328, -0.3077, 0.0292)
H12: at (0.0049, -0.1693, -0.3080)
H13: at (-0.1546, -0.2163, -0.2478)
H14: at (-0.0190, -0.3209, -0.2188)
H15: at (0.1585, -0.0402, -0.1105)
H16: at (0.0223, 0.0546, -0.1581)
H17: at (0.1026, -0.0010, 0.1320)
H18: at (-0.1248, 0.1689, 0.0203)
H19: at (-0.1274, 0.0831, 0.1757)
H20: at (-0.0090, 0.3510, 0.1464)
H21: at (0.0565, 0.2312, 0.2594)
H22: at (0.2392, 0.2022, 0.0900)
H23: at (0.1267, 0.2507, -0.0383)

50.5 kJ/mol higher:
C1: at (-0.0916, -0.2078, 0.0431)
B2: at (-0.0269, -0.1454, -0.0856)
C3: at (-0.0476, -0.2156, -0.2245)
C4: at (0.0569, -0.0125, -0.0783)
C5: at (0.0632, 0.0632, 0.0527)
C6: at (-0.0638, 0.1350, 0.1043)
C7: at (0.0268, 0.2487, 0.1561)
C8: at (0.1353, 0.2000, 0.0579)
H9: at (-0.0220, -0.2095, 0.1272)
H10: at (-0.1733, -0.1421, 0.0751)
H11: at (-0.1328, -0.3077, 0.0292)
H12: at (0.0049, -0.1693, -0.3080)
H13: at (-0.1546, -0.2163, -0.2478)
H14: at (-0.0190, -0.3209, -0.2188)
H15: at (0.1585, -0.0402, -0.1105)
H16: at (0.0223, 0.0546, -0.1581)
H17: at (0.1026, -0.0010, 0.1320)
H18: at (-0.1248, 0.1689, 0.0203)
H19: at (-0.1274, 0.0831, 0.1757)
H20: at (-0.0162, 0.3714, 0.1444)
H21: at (0.0565, 0.2312, 0.2594)
H22: at (0.2392, 0.2022, 0.0900)
H23: at (0.1267, 0.2507, -0.0383)

# C=C(C)C[C@@H](OC(C)=O)[Si](C)(C)C

1153.6 kJ/mol higher:
C1: at (0.2259, -0.1841, 0.1721)
C2: at (0.1049, -0.1168, 0.1794)
C3: at (0.0263, -0.1153, 0.3282)
C4: at (0.0136, -0.1411, 0.0528)
C5: at (-0.0244, 0.0213, 0.0012)
O6: at (0.0846, 0.0795, -0.0477)
C7: at (0.1349, 0.1787, 0.0681)
C8: at (0.2677, 0.2324, 0.0160)
O9: at (0.0799, 0.1945, 0.1606)
Si10: at (-0.1539, -0.0044, -0.1398)
C11: at (-0.0481, -0.0802, -0.2804)
C12: at (-0.2964, -0.0965, -0.1198)
C13: at (-0.1988, 0.1764, -0.1805)
H14: at (0.2759, -0.1629, 0.0858)
H15: at (0.2932, -0.1441, 0.2663)
H16: at (-0.0226, -0.0026, 0.3122)
H17: at (-0.0388, -0.1814, 0.3065)
H18: at (0.0911, -0.1100, 0.3855)
H19: at (0.0802, -0.1922, -0.0382)
H20: at (-0.0789, -0.1865, 0.0522)
H21: at (-0.0900, 0.0564, 0.1152)
H22: at (0.3328, 0.1481, 0.0515)
H23: at (0.2472, 0.3278, 0.0860)
H24: at (0.2560, 0.2533, -0.0908)
H25: at (-0.1005, -0.0789, -0.3794)
H26: at (0.0645, -0.0387, -0.3081)
H27: at (-0.0073, -0.1897, -0.2470)
H28: at (-0.3463, -0.0452, -0.0162)
H29: at (-0.3611, -0.0859, -0.1782)
H30: at (-0.2654, -0.2034, -0.0974)
H31: at (-0.0847, 0.2346, -0.2058)
H32: at (-0.2527, 0.1683, -0.2609)
H33: at (-0.2294, 0.2263, -0.0959)

Relaxed:
C1: at (0.2355, -0.1487, 0.1765)
C2: at (0.1034, -0.1298, 0.1815)
C3: at (0.0314, -0.0992, 0.3094)
C4: at (0.0197, -0.1357, 0.0567)
C5: at (-0.0297, 0.0014, 0.0105)
O6: at (0.0865, 0.0818, -0.0240)
C7: at (0.1258, 0.1745, 0.0653)
C8: at (0.2547, 0.2380, 0.0227)
O9: at (0.0655, 0.2016, 0.1661)
Si10: at (-0.1401, -0.0015, -0.1435)
C11: at (-0.0469, -0.0829, -0.2831)
C12: at (-0.2948, -0.0977, -0.1021)
C13: at (-0.1819, 0.1750, -0.1867)
H14: at (0.2853, -0.1704, 0.0829)
H15: at (0.2964, -0.1435, 0.2658)
H16: at (-0.0108, 0.0013, 0.3065)
H17: at (-0.0507, -0.1695, 0.3249)
H18: at (0.0987, -0.1053, 0.3948)
H19: at (0.0771, -0.1818, -0.0240)
H20: at (-0.0683, -0.1984, 0.0746)
H21: at (-0.0818, 0.0516, 0.0923)
H22: at (0.3363, 0.1723, 0.0526)
H23: at (0.2662, 0.3337, 0.0724)
H24: at (0.2584, 0.2496, -0.0852)
H25: at (-0.1036, -0.0776, -0.3762)
H26: at (0.0489, -0.0334, -0.2991)
H27: at (-0.0274, -0.1882, -0.2622)
H28: at (-0.3468, -0.0538, -0.0168)
H29: at (-0.3638, -0.0979, -0.1866)
H30: at (-0.2721, -0.2016, -0.0778)
H31: at (-0.0918, 0.2310, -0.2119)
H32: at (-0.2492, 0.1793, -0.2725)
H33: at (-0.2306, 0.2254, -0.1032)

# C=C[C@@H](CCO)N/C=C\CF

Relaxed:
C1: at (-0.2098, 0.0684, 0.0600)
C2: at (-0.1909, 0.0135, -0.0599)
C3: at (-0.0657, -0.0588, -0.1032)
C4: at (-0.0014, 0.0111, -0.2238)
C5: at (0.0313, 0.1573, -0.2022)
O6: at (0.1299, 0.1675, -0.0996)
N7: at (0.0320, -0.0769, 0.0021)
C8: at (0.0063, -0.1641, 0.1044)
C9: at (0.0703, -0.1665, 0.2228)
C10: at (0.1763, -0.0680, 0.2551)
F11: at (0.1231, 0.0620, 0.2698)
H12: at (-0.1343, 0.0634, 0.1372)
H13: at (-0.3022, 0.1191, 0.0834)
H14: at (-0.2691, 0.0200, -0.1348)
H15: at (-0.0950, -0.1588, -0.1367)
H16: at (0.0892, -0.0429, -0.2511)
H17: at (-0.0704, 0.0049, -0.3083)
H18: at (-0.0588, 0.2118, -0.1732)
H19: at (0.0693, 0.2002, -0.2952)
H20: at (0.1378, 0.2592, -0.0733)
H21: at (0.0839, 0.0069, 0.0240)
H22: at (-0.0711, -0.2368, 0.0830)
H23: at (0.0423, -0.2408, 0.2957)
H24: at (0.2504, -0.0601, 0.1753)
H25: at (0.2270, -0.0917, 0.3483)

34.3 kJ/mol higher:
C1: at (-0.2005, 0.0633, 0.0577)
C2: at (-0.1909, 0.0135, -0.0599)
C3: at (-0.0657, -0.0588, -0.1032)
C4: at (-0.0014, 0.0111, -0.2238)
C5: at (0.0313, 0.1573, -0.2022)
O6: at (0.1299, 0.1675, -0.0996)
N7: at (0.0320, -0.0769, 0.0021)
C8: at (0.0063, -0.1641, 0.1044)
C9: at (0.0703, -0.1665, 0.2228)
C10: at (0.1763, -0.0680, 0.2551)
F11: at (0.1231, 0.0620, 0.2698)
H12: at (-0.1343, 0.0634, 0.1372)
H13: at (-0.3022, 0.1191, 0.0834)
H14: at (-0.2691, 0.0200, -0.1348)
H15: at (-0.0950, -0.1588, -0.1367)
H16: at (0.0892, -0.0429, -0.2511)
H17: at (-0.0704, 0.0049, -0.3083)
H18: at (-0.0588, 0.2118, -0.1732)
H19: at (0.0693, 0.2002, -0.2952)
H20: at (0.1378, 0.2592, -0.0733)
H21: at (0.0839, 0.0069, 0.0240)
H22: at (-0.0711, -0.2368, 0.0830)
H23: at (0.0423, -0.2408, 0.2957)
H24: at (0.2504, -0.0601, 0.1753)
H25: at (0.2270, -0.0917, 0.3483)

# C#CC(=O)CC(=O)CC=C

Relaxed:
C1: at (-0.1892, -0.1236, 0.2911)
C2: at (-0.1151, -0.1236, 0.1959)
C3: at (-0.0292, -0.1234, 0.0784)
O4: at (0.0868, -0.1575, 0.0852)
C5: at (-0.0966, -0.0813, -0.0499)
C6: at (-0.0011, -0.0617, -0.1663)
O7: at (-0.0172, -0.1225, -0.2695)
C8: at (0.1130, 0.0369, -0.1482)
C9: at (0.0750, 0.1603, -0.0722)
C10: at (0.1206, 0.1900, 0.0494)
H11: at (-0.2524, -0.1247, 0.3765)
H12: at (-0.1699, -0.1574, -0.0772)
H13: at (-0.1512, 0.0114, -0.0306)
H14: at (0.1495, 0.0607, -0.2481)
H15: at (0.1915, -0.0166, -0.0945)
H16: at (0.0054, 0.2280, -0.1207)
H17: at (0.1900, 0.1246, 0.1005)
H18: at (0.0901, 0.2803, 0.1002)

245.7 kJ/mol higher:
C1: at (-0.1892, -0.1236, 0.2911)
C2: at (-0.1151, -0.1236, 0.1959)
C3: at (-0.0292, -0.1234, 0.0784)
O4: at (0.0868, -0.1575, 0.0852)
C5: at (-0.0966, -0.0813, -0.0499)
C6: at (-0.0011, -0.0617, -0.1663)
O7: at (-0.0172, -0.1225, -0.2695)
C8: at (0.1130, 0.0369, -0.1482)
C9: at (0.0750, 0.1603, -0.0722)
C10: at (0.1297, 0.1629, 0.0342)
H11: at (-0.2524, -0.1247, 0.3765)
H12: at (-0.1699, -0.1574, -0.0772)
H13: at (-0.1512, 0.0114, -0.0306)
H14: at (0.1495, 0.0607, -0.2481)
H15: at (0.1915, -0.0166, -0.0945)
H16: at (0.0054, 0.2280, -0.1207)
H17: at (0.1900, 0.1246, 0.1005)
H18: at (0.0901, 0.2803, 0.1002)

# C#CCC(=O)SCC(C)=O

85.3 kJ/mol higher:
C1: at (-0.1939, -0.2809, -0.2539)
C2: at (-0.2099, -0.1908, -0.1580)
C3: at (-0.2257, -0.1001, -0.0611)
C4: at (-0.0976, -0.0500, 0.0038)
O5: at (-0.1010, 0.0188, 0.1030)
S6: at (0.0529, -0.0945, -0.0764)
C7: at (0.1602, -0.0035, 0.0349)
C8: at (0.1387, 0.1476, 0.0305)
C9: at (0.1718, 0.2197, 0.1581)
O10: at (0.1007, 0.2038, -0.0691)
H11: at (-0.1808, -0.3529, -0.3308)
H12: at (-0.2761, -0.0116, -0.1002)
H13: at (-0.2881, -0.1394, 0.0191)
H14: at (0.1477, -0.0408, 0.1362)
H15: at (0.2624, -0.0245, 0.0026)
H16: at (0.1668, 0.3270, 0.1426)
H17: at (0.0998, 0.1895, 0.2342)
H18: at (0.2710, 0.1913, 0.1934)

Relaxed:
C1: at (-0.1939, -0.2809, -0.2539)
C2: at (-0.2084, -0.1990, -0.1667)
C3: at (-0.2257, -0.1001, -0.0611)
C4: at (-0.0976, -0.0500, 0.0038)
O5: at (-0.1010, 0.0188, 0.1030)
S6: at (0.0529, -0.0945, -0.0764)
C7: at (0.1602, -0.0035, 0.0349)
C8: at (0.1387, 0.1476, 0.0305)
C9: at (0.1718, 0.2197, 0.1581)
O10: at (0.1007, 0.2038, -0.0691)
H11: at (-0.1808, -0.3529, -0.3308)
H12: at (-0.2761, -0.0116, -0.1002)
H13: at (-0.2881, -0.1394, 0.0191)
H14: at (0.1477, -0.0408, 0.1362)
H15: at (0.2624, -0.0245, 0.0026)
H16: at (0.1668, 0.3270, 0.1426)
H17: at (0.0998, 0.1895, 0.2342)
H18: at (0.2710, 0.1913, 0.1934)

# C#Cc1nccc(-c2ccc(OC)cc2)n1

Relaxed:
C1: at (-0.3096, 0.4017, 0.2319)
C2: at (-0.3010, 0.3065, 0.1586)
C3: at (-0.2901, 0.1924, 0.0717)
N4: at (-0.4017, 0.1542, 0.0087)
C5: at (-0.3878, 0.0488, -0.0718)
C6: at (-0.2676, -0.0175, -0.0890)
C7: at (-0.1574, 0.0292, -0.0169)
C8: at (-0.0241, -0.0334, -0.0255)
C9: at (0.0883, 0.0366, 0.0175)
C10: at (0.2154, -0.0194, 0.0100)
C11: at (0.2308, -0.1483, -0.0406)
O12: at (0.3496, -0.2125, -0.0519)
C13: at (0.4648, -0.1434, -0.0070)
C14: at (0.1188, -0.2200, -0.0830)
C15: at (-0.0068, -0.1630, -0.0757)
N16: at (-0.1694, 0.1357, 0.0634)
H17: at (-0.3175, 0.4857, 0.2963)
H18: at (-0.4766, 0.0171, -0.1247)
H19: at (-0.2602, -0.1008, -0.1571)
H20: at (0.0754, 0.1361, 0.0573)
H21: at (0.3003, 0.0380, 0.0434)
H22: at (0.4806, -0.0519, -0.0643)
H23: at (0.5480, -0.2111, -0.0227)
H24: at (0.4571, -0.1191, 0.0990)
H25: at (0.1327, -0.3203, -0.1206)
H26: at (-0.0921, -0.2213, -0.1073)

54.2 kJ/mol higher:
C1: at (-0.3096, 0.4017, 0.2319)
C2: at (-0.3010, 0.3065, 0.1586)
C3: at (-0.2901, 0.1924, 0.0717)
N4: at (-0.4017, 0.1542, 0.0087)
C5: at (-0.3878, 0.0488, -0.0718)
C6: at (-0.2676, -0.0175, -0.0890)
C7: at (-0.1574, 0.0292, -0.0169)
C8: at (-0.0241, -0.0334, -0.0255)
C9: at (0.0883, 0.0366, 0.0175)
C10: at (0.2154, -0.0194, 0.0100)
C11: at (0.2308, -0.1483, -0.0406)
O12: at (0.3496, -0.2125, -0.0519)
C13: at (0.4648, -0.1434, -0.0070)
C14: at (0.1188, -0.2200, -0.0830)
C15: at (-0.0068, -0.1630, -0.0757)
N16: at (-0.1694, 0.1357, 0.0634)
H17: at (-0.3175, 0.4857, 0.2963)
H18: at (-0.4766, 0.0171, -0.1247)
H19: at (-0.2589, -0.1175, -0.1707)
H20: at (0.0754, 0.1361, 0.0573)
H21: at (0.3003, 0.0380, 0.0434)
H22: at (0.4806, -0.0519, -0.0643)
H23: at (0.5480, -0.2111, -0.0227)
H24: at (0.4571, -0.1191, 0.0990)
H25: at (0.1327, -0.3203, -0.1206)
H26: at (-0.0921, -0.2213, -0.1073)